Computed bonds broken and formed (isolated molecules, 298.15 K, bond dissociation enthalpies in kcal/mol, ±0.5 kcal/mol):

CC(C)(C)C=[N+]=[N-] + methane, C -> CC=[N+]=[N-] + isobutane, CC(C)C
Broken: C-C in CC(C)(C)C=[N+]=[N-] 83.4, C-H in methane, C 104.7
Formed: C-C in CC=[N+]=[N-] 86.1, C-H in isobutane, CC(C)C 96.8
ΔH = 188.1 - 182.9 = 5.2 kcal/mol